Conformers, calculated (isolated molecules, atoms numbered as in the SMILES, hydrogens last, machine-learned potential, ±0.1 kcal/mol)

CC(C)COC(=O)CCO

| conformer | shape | energy above the lowest (kcal/mol) |
| --- | --- | --- |
| 1 | C1-C2-C4-O5 62°; C2-C4-O5-C6 -179°; C4-O5-C6-O7 -1°; O5-C6-C8-C9 172°; C6-C8-C9-O10 63°; hydrogen bond O10-H···O7 2.14 Å | 0.00 |
| 2 | C1-C2-C4-O5 59°; C2-C4-O5-C6 83°; C4-O5-C6-O7 -1°; O5-C6-C8-C9 169°; C6-C8-C9-O10 64°; hydrogen bond O10-H···O7 2.13 Å | 0.04 |
| 3 | C1-C2-C4-O5 175°; C2-C4-O5-C6 105°; C4-O5-C6-O7 0°; O5-C6-C8-C9 170°; C6-C8-C9-O10 64°; hydrogen bond O10-H···O7 2.13 Å | 0.46 |
| 4 | C1-C2-C4-O5 63°; C2-C4-O5-C6 -178°; C4-O5-C6-O7 0°; O5-C6-C8-C9 46°; C6-C8-C9-O10 -74° | 2.06 |

COC(=O)[C@@H]1C[C@@H]1/C=C\Cl

| conformer | shape | energy above the lowest (kcal/mol) |
| --- | --- | --- |
| 1 | C1-O2-C3-O4 0°; O2-C3-C5-C6 -159°; C6-C7-C8-C9 149° | 0.00 |
| 2 | C1-O2-C3-O4 -2°; O2-C3-C5-C6 20°; C6-C7-C8-C9 152° | 2.06 |

COC(=O)[C@@H]1C[C@H]1/C=C\Cl

| conformer | shape | energy above the lowest (kcal/mol) |
| --- | --- | --- |
| 1 | C1-O2-C3-O4 0°; O2-C3-C5-C6 -152°; C6-C7-C8-C9 -149° | 0.00 |
| 2 | C1-O2-C3-O4 0°; O2-C3-C5-C6 -150°; C6-C7-C8-C9 145° | 1.55 |
| 3 | C1-O2-C3-O4 0°; O2-C3-C5-C6 -148°; C6-C7-C8-C9 -74° | 2.13 |
| 4 | C1-O2-C3-O4 0°; O2-C3-C5-C6 -148°; C6-C7-C8-C9 34° | 2.28 |